## Geometry and vibrations of C[C@]1(C(F)F)CCC[C@H](S(N)(=O)=O)OC1, C8H15F2NO3S (computed, gas phase, Å, at the energy minimum)

30
C[C@]1(C(F)F)CCC[C@H](S(N)(=O)=O)OC1
H 0.1796 0.4286 -1.9322
N -2.2839 2.7345 1.3992
C 1.3904 1.2721 0.3896
H 0.6624 -3.3045 -1.6528
O -0.9631 0.7486 -0.2267
H -1.9083 -2.1726 -0.2077
C -0.0483 1.7361 0.1735
H -0.0683 2.5890 -0.5148
C 0.0446 -1.4067 -0.7668
C 1.4331 -1.2211 -0.1424
C -0.9204 -2.0446 0.2310
C 0.2037 -2.3578 -1.9409
H 0.8112 -0.3140 1.7346
H 1.9227 1.3487 -0.5612
H -0.5530 -3.0243 0.5401
H 2.1499 -0.9841 -0.9330
C 1.5342 -0.1471 0.9380
F 0.9752 -1.8002 -2.9182
H 2.5217 -0.2300 1.3925
S -0.7244 2.3821 1.7164
F -0.9976 -2.6355 -2.5179
O -0.7246 1.3267 2.6742
H -1.4289 -0.2999 -1.8838
O -0.0587 3.6197 1.9605
H -1.0184 -1.4198 1.1149
H -2.3892 3.5307 0.7877
H 1.8625 1.9933 1.0588
C -0.5376 -0.0915 -1.2944
H -2.8071 1.9240 1.0983
H 1.7407 -2.1802 0.2834

Frequencies (harmonic, cm-1): 30, 63, 84, 101, 142, 184, 190, 217, 236, 252, 259, 285, 308, 315, 348, 364, 389, 440, 445, 460, 478, 516, 548, 573, 610, 655, 691, 749, 766, 834, 880, 887, 910, 942, 971, 998, 1002, 1039, 1064, 1092, 1094, 1113, 1126, 1150, 1173, 1205, 1219, 1229, 1241, 1281, 1322, 1329, 1343, 1362, 1378, 1388, 1394, 1402, 1408, 1419, 1426, 1433, 1489, 1497, 1502, 1503, 1519, 1522, 1595, 3008, 3023, 3041, 3043, 3050, 3060, 3069, 3086, 3089, 3114, 3119, 3121, 3146, 3533, 3650
Zero-point energy: 643.2 kJ/mol
Entropy at 298.15 K (vibrations below 60 cm^-1 counted as 60): 507.3 J/(mol K)
Rotational constants (GHz): 1.212, 0.299, 0.283